Conformers, calculated (isolated molecules, atoms numbered as in the SMILES, hydrogens last, machine-learned potential, ±0.004 eV)

O=[N+]([O-])[C@@H]1CCCCS[C@@H]1Br

conformer: shape, energy above the lowest (eV)
1: O1-N2-C4-C5 9°, 0.000
2: O1-N2-C4-C5 -172°, 0.069
3: O1-N2-C4-C5 -5°, 0.104
4: O1-N2-C4-C5 -2°, 0.175

O=[N+]([O-])[C@@H]1CCCCS[C@H]1Br

1: O1-N2-C4-C5 -95°, 0.000
2: O1-N2-C4-C5 82°, 0.017
3: O1-N2-C4-C5 45°, 0.106
4: O1-N2-C4-C5 81°, 0.127
5: O1-N2-C4-C5 69°, 0.175

COC(=O)c1ccc(Oc2ccccc2)s1

1: C1-O2-C3-O4 0°; O2-C3-C5-C6 -179°; C7-C8-O9-C10 141°; C8-O9-C10-C11 144°, 0.000
2: C1-O2-C3-O4 0°; O2-C3-C5-C6 -180°; C7-C8-O9-C10 -5°; C8-O9-C10-C11 102°, 0.006
3: C1-O2-C3-O4 0°; O2-C3-C5-C6 179°; C7-C8-O9-C10 -179°; C8-O9-C10-C11 93°, 0.009
4: C1-O2-C3-O4 0°; O2-C3-C5-C6 -3°; C7-C8-O9-C10 -159°; C8-O9-C10-C11 -129°, 0.011
5: C1-O2-C3-O4 0°; O2-C3-C5-C6 -2°; C7-C8-O9-C10 16°; C8-O9-C10-C11 -124°, 0.015

CS(=O)(=O)C/N=C/CCO

1: C1-S2-C5-N6 -60°; S2-C5-N6-C7 -94°; N6-C7-C8-C9 -106°; C7-C8-C9-O10 63°; C8-C9-O10-H21 -75°; hydrogen bond O10-H···O3 2.02 Å, 0.000
2: C1-S2-C5-N6 59°; S2-C5-N6-C7 96°; N6-C7-C8-C9 7°; C7-C8-C9-O10 -63°; C8-C9-O10-H21 64°; hydrogen bond O10-H···N6 2.16 Å, 0.040
3: C1-S2-C5-N6 -56°; S2-C5-N6-C7 -88°; N6-C7-C8-C9 12°; C7-C8-C9-O10 -61°; C8-C9-O10-H21 63°; hydrogen bond O10-H···N6 2.07 Å, 0.053
4: C1-S2-C5-N6 63°; S2-C5-N6-C7 94°; N6-C7-C8-C9 82°; C7-C8-C9-O10 55°; C8-C9-O10-H21 -82°; hydrogen bond O10-H···O4 2.09 Å, 0.054
5: C1-S2-C5-N6 59°; S2-C5-N6-C7 102°; N6-C7-C8-C9 0°; C7-C8-C9-O10 -179°; C8-C9-O10-H21 -179°, 0.154